## Conformers (computed, gas phase, atoms numbered as in the SMILES, hydrogens last, ±0.4 kJ/mol)

### CS[C@H]1CC[C@H]([C@H](CO)Oc2cnc(Cl)nn2)[C@H]([C@H](N)CN)C1

conformer	shape	ΔE (kJ/mol)
1	C1-S2-C3-C4 -63°; C5-C6-C7-C8 79°; C6-C7-C8-O9 63°; C7-C8-O9-H36 172°; C6-C7-O10-C11 -122°; S2 on C3 equatorial; C7 on C6 equatorial; C19 on C18 axial	0.0
2	C1-S2-C3-C4 68°; C5-C6-C7-C8 73°; C6-C7-C8-O9 69°; C7-C8-O9-H36 77°; C6-C7-O10-C11 -150°; S2 on C3 equatorial; C7 on C6 equatorial; C19 on C18 axial	2.6
3	C1-S2-C3-C4 -67°; C5-C6-C7-C8 175°; C6-C7-C8-O9 -49°; C7-C8-O9-H36 -173°; C6-C7-O10-C11 -157°; S2 on C3 equatorial; C7 on C6 equatorial; C19 on C18 axial	4.0
4	C1-S2-C3-C4 -57°; C5-C6-C7-C8 66°; C6-C7-C8-O9 69°; C7-C8-O9-H36 78°; C6-C7-O10-C11 -151°	14.9
5	C1-S2-C3-C4 175°; C5-C6-C7-C8 72°; C6-C7-C8-O9 178°; C7-C8-O9-H36 175°; C6-C7-O10-C11 -124°	17.4

### CS[C@H]1CC[C@H]([C@H](CO)Oc2cnc(Cl)nn2)[C@@H]([C@H](N)CN)C1

conformer	shape	ΔE (kJ/mol)
1	C1-S2-C3-C4 164°; C5-C6-C7-C8 170°; C6-C7-C8-O9 80°; C7-C8-O9-H36 -93°; C6-C7-O10-C11 -148°; hydrogen bond O9-H···N22 1.87 Å	0.0
2	C1-S2-C3-C4 172°; C5-C6-C7-C8 49°; C6-C7-C8-O9 56°; C7-C8-O9-H36 168°; C6-C7-O10-C11 -147°; S2 on C3 equatorial; C7 on C6 equatorial; C19 on C18 equatorial	2.1
3	C1-S2-C3-C4 67°; C5-C6-C7-C8 60°; C6-C7-C8-O9 66°; C7-C8-O9-H36 -65°; C6-C7-O10-C11 -150°; S2 on C3 equatorial; C7 on C6 equatorial; C19 on C18 equatorial	5.6
4	C1-S2-C3-C4 172°; C5-C6-C7-C8 -80°; C6-C7-C8-O9 164°; C7-C8-O9-H36 170°; C6-C7-O10-C11 -80°; S2 on C3 equatorial; C7 on C6 equatorial; C19 on C18 equatorial	5.8
5	C1-S2-C3-C4 172°; C5-C6-C7-C8 57°; C6-C7-C8-O9 60°; C7-C8-O9-H36 88°; C6-C7-O10-C11 -155°; S2 on C3 equatorial; C7 on C6 equatorial; C19 on C18 equatorial	6.1

### CS[C@H]1CC[C@H]([C@@H](CO)Oc2cnc(Cl)nn2)[C@H]([C@H](N)CN)C1

conformer	shape	ΔE (kJ/mol)
1	C1-S2-C3-C4 66°; C5-C6-C7-C8 59°; C6-C7-C8-O9 51°; C7-C8-O9-H36 60°; C6-C7-O10-C11 143°; S2 on C3 equatorial; C7 on C6 equatorial; C19 on C18 axial	0.0
2	C1-S2-C3-C4 73°; C5-C6-C7-C8 42°; C6-C7-C8-O9 52°; C7-C8-O9-H36 62°; C6-C7-O10-C11 147°; S2 on C3 axial; C7 on C6 axial; C19 on C18 equatorial	1.0
3	C1-S2-C3-C4 -62°; C5-C6-C7-C8 56°; C6-C7-C8-O9 53°; C7-C8-O9-H36 -71°; C6-C7-O10-C11 156°; S2 on C3 equatorial; C7 on C6 equatorial; C19 on C18 axial	7.2
4	C1-S2-C3-C4 171°; C5-C6-C7-C8 -35°; C6-C7-C8-O9 -170°; C7-C8-O9-H36 -64°; C6-C7-O10-C11 78°; S2 on C3 equatorial; C7 on C6 equatorial; C19 on C18 axial	9.1
5	C1-S2-C3-C4 -62°; C5-C6-C7-C8 -179°; C6-C7-C8-O9 -60°; C7-C8-O9-H36 -77°; C6-C7-O10-C11 149°; S2 on C3 equatorial; C7 on C6 equatorial; C19 on C18 axial	13.4

### CS[C@H]1CC[C@@H]([C@H](CO)Oc2cnc(Cl)nn2)[C@@H]([C@@H](N)CN)C1

conformer	shape	ΔE (kJ/mol)
1	C1-S2-C3-C4 -60°; C5-C6-C7-C8 50°; C6-C7-C8-O9 65°; C7-C8-O9-H36 33°; C6-C7-O10-C11 -83°; S2 on C3 equatorial; C7 on C6 axial; C19 on C18 equatorial; hydrogen bond O9-H···N20 1.93 Å	0.0
2	C1-S2-C3-C4 171°; C5-C6-C7-C8 53°; C6-C7-C8-O9 167°; C7-C8-O9-H36 -69°; C6-C7-O10-C11 -87°; S2 on C3 equatorial; C7 on C6 axial; C19 on C18 equatorial	16.3
3	C1-S2-C3-C4 66°; C5-C6-C7-C8 -52°; C6-C7-C8-O9 -48°; C7-C8-O9-H36 -167°; C6-C7-O10-C11 -154°; S2 on C3 equatorial; C7 on C6 axial; C19 on C18 equatorial	16.3
4	C1-S2-C3-C4 170°; C5-C6-C7-C8 60°; C6-C7-C8-O9 76°; C7-C8-O9-H36 -178°; C6-C7-O10-C11 -82°; S2 on C3 equatorial; C7 on C6 axial; C19 on C18 equatorial	26.6
5	C1-S2-C3-C4 68°; C5-C6-C7-C8 58°; C6-C7-C8-O9 165°; C7-C8-O9-H36 176°; C6-C7-O10-C11 -86°; S2 on C3 equatorial; C7 on C6 axial; C19 on C18 equatorial	28.8

### O=[N+]([O-])[C@H](Cl)CC1CC1

conformer	shape	ΔE (kJ/mol)
1	O1-N2-C4-Cl5 -121°; N2-C4-C6-C7 -62°; C4-C6-C7-C8 86°	0.0
2	O1-N2-C4-Cl5 18°; N2-C4-C6-C7 58°; C4-C6-C7-C8 -156°	2.1
3	O1-N2-C4-Cl5 -141°; N2-C4-C6-C7 -173°; C4-C6-C7-C8 79°	2.7
4	O1-N2-C4-Cl5 48°; N2-C4-C6-C7 -172°; C4-C6-C7-C8 -91°	5.8
5	O1-N2-C4-Cl5 -160°; N2-C4-C6-C7 60°; C4-C6-C7-C8 90°	6.5

### C[S@](=O)[C@H](Br)CO

conformer	shape	ΔE (kJ/mol)
1	C1-S2-C4-Br5 -80°; S2-C4-C6-O7 -76°; C4-C6-O7-H14 58°; hydrogen bond O7-H···O3 1.97 Å	0.0
2	C1-S2-C4-Br5 -71°; S2-C4-C6-O7 60°; C4-C6-O7-H14 62°	10.9
3	C1-S2-C4-Br5 -83°; S2-C4-C6-O7 48°; C4-C6-O7-H14 -83°	12.1
4	C1-S2-C4-Br5 56°; S2-C4-C6-O7 73°; C4-C6-O7-H14 62°	15.9
5	C1-S2-C4-Br5 -158°; S2-C4-C6-O7 67°; C4-C6-O7-H14 -58°; hydrogen bond O7-H···O3 1.94 Å	16.3